**Computed bond strengths (isolated molecules, 298.15 K, from a machine-learned potential, ±2 kJ/mol)**

CS(=O)(=O)COCBr

bond,radicals formed,bond dissociation enthalpy (kJ/mol)
C-S,[CH3] + O=[S](=O)COCBr,302
C-S,C[S](=O)=O + [CH2]OCBr,283
C-O,[CH2]S(C)(=O)=O + [O]CBr,360
C-O,CS(=O)(=O)C[O] + [CH2]Br,370
C-Br,[CH2]OCS(C)(=O)=O + [Br],292
C-H,[CH2]S(=O)(=O)COCBr + [H],439
C-H,CS(=O)(=O)[CH]OCBr + [H],413
C-H,CS(=O)(=O)CO[CH]Br + [H],416

CS(=O)(=O)COCC=O

bond,radicals formed,bond dissociation enthalpy (kJ/mol)
C-S,[CH3] + O=CCOC[S](=O)=O,299
C-S,C[S](=O)=O + [CH2]OCC=O,282
C-O,[CH2]S(C)(=O)=O + [O]CC=O,365
C-O,CS(=O)(=O)C[O] + [CH2]C=O,332
C-C,[CH2]OCS(C)(=O)=O + [CH]=O,336
C-H,[CH2]S(=O)(=O)COCC=O + [H],439
C-H,CS(=O)(=O)[CH]OCC=O + [H],403
C-H,CS(=O)(=O)CO[CH]C=O + [H],362
C-H,CS(=O)(=O)COC[C]=O + [H],374

CS(=O)(=O)COCCN

bond,radicals formed,bond dissociation enthalpy (kJ/mol)
C-S,[CH3] + NCCOC[S](=O)=O,298
C-S,C[S](=O)=O + [CH2]OCCN,283
C-O,[CH2]S(C)(=O)=O + NCC[O],367
C-O,CS(=O)(=O)C[O] + [CH2]CN,378
C-C,[CH2]OCS(C)(=O)=O + [CH2]N,346
C-N,[CH2]COCS(C)(=O)=O + [NH2],366
C-H,[CH2]S(=O)(=O)COCCN + [H],439
C-H,CS(=O)(=O)[CH]OCCN + [H],399
C-H,CS(=O)(=O)CO[CH]CN + [H],404
C-H,CS(=O)(=O)COC[CH]N + [H],375
N-H,CS(=O)(=O)COCC[NH] + [H],424

CS(=O)(=O)COCCO

bond,radicals formed,bond dissociation enthalpy (kJ/mol)
C-S,[CH3] + O=[S](=O)COCCO,303
C-S,C[S](=O)=O + [CH2]OCCO,285
C-O,[CH2]S(C)(=O)=O + [O]CCO,369
C-O,CS(=O)(=O)C[O] + [CH2]CO,380
C-C,[CH2]OCS(C)(=O)=O + [CH2]O,367
C-O,[CH2]COCS(C)(=O)=O + [OH],405
C-H,[CH2]S(=O)(=O)COCCO + [H],439
C-H,CS(=O)(=O)[CH]OCCO + [H],397
C-H,CS(=O)(=O)CO[CH]CO + [H],403
C-H,CS(=O)(=O)COC[CH]O + [H],388
O-H,CS(=O)(=O)COCC[O] + [H],452

CS(=O)(=O)COCCc1ccccc1

bond,radicals formed,bond dissociation enthalpy (kJ/mol)
C-S,[CH3] + O=[S](=O)COCCc1ccccc1,303
C-S,C[S](=O)=O + [CH2]OCCc1ccccc1,290
C-O,[CH2]S(C)(=O)=O + [O]CCc1ccccc1,373
C-O,CS(=O)(=O)C[O] + [CH2]Cc1ccccc1,382
C-C,[CH2]OCS(C)(=O)=O + [CH2]c1ccccc1,330
C-C,[CH2]COCS(C)(=O)=O + [c]1ccccc1,441
C-H,[CH2]S(=O)(=O)COCCc1ccccc1 + [H],439
C-H,CS(=O)(=O)[CH]OCCc1ccccc1 + [H],408
C-H,CS(=O)(=O)CO[CH]Cc1ccccc1 + [H],407
C-H,CS(=O)(=O)COC[CH]c1ccccc1 + [H],382
C-H,CS(=O)(=O)COCCc1[c]cccc1 + [H],472
C-H,CS(=O)(=O)COCCc1c[c]ccc1 + [H],471
C-H,CS(=O)(=O)COCCc1cc[c]cc1 + [H],473

CS(=O)(=O)COCCl

bond,radicals formed,bond dissociation enthalpy (kJ/mol)
C-S,[CH3] + O=[S](=O)COCCl,301
C-S,C[S](=O)=O + [CH2]OCCl,284
C-O,[CH2]S(C)(=O)=O + [O]CCl,360
C-O,CS(=O)(=O)C[O] + [CH2]Cl,368
C-Cl,[CH2]OCS(C)(=O)=O + [Cl],352
C-H,[CH2]S(=O)(=O)COCCl + [H],439
C-H,CS(=O)(=O)[CH]OCCl + [H],414
C-H,CS(=O)(=O)CO[CH]Cl + [H],414

CS(=O)(=O)COCS

bond,radicals formed,bond dissociation enthalpy (kJ/mol)
C-S,[CH3] + O=[S](=O)COCS,299
C-S,C[S](=O)=O + [CH2]OCS,285
C-O,[CH2]S(C)(=O)=O + [O]CS,364
C-O,CS(=O)(=O)C[O] + [CH2]S,348
C-S,[CH2]OCS(C)(=O)=O + [SH],311
C-H,[CH2]S(=O)(=O)COCS + [H],438
C-H,CS(=O)(=O)[CH]OCS + [H],408
C-H,CS(=O)(=O)CO[CH]S + [H],400
S-H,CS(=O)(=O)COC[S] + [H],365

CS(=O)(=O)COC[N+](=O)[O-]

bond,radicals formed,bond dissociation enthalpy (kJ/mol)
C-S,[CH3] + O=[N+]([O-])COC[S](=O)=O,294
C-S,C[S](=O)=O + [CH2]OC[N+](=O)[O-],277
C-O,[CH2]S(C)(=O)=O + [O]C[N+](=O)[O-],356
C-O,CS(=O)(=O)C[O] + [CH2][N+](=O)[O-],358
C-H,[CH2]S(=O)(=O)COC[N+](=O)[O-] + [H],429
C-H,CS(=O)(=O)[CH]OC[N+](=O)[O-] + [H],403
C-H,CS(=O)(=O)CO[CH][N+](=O)[O-] + [H],397
C-N,[CH2]OCS(C)(=O)=O + O=[N+][O-],238